**Calculated geometry (isolated molecules, Å, at the energy minimum)**

13
C4H4N2O3
C -0.025 0.646 -0.059
H 0.243 2.455 1.805
N 0.104 -1.807 0.048
O 0.085 1.660 -0.691
C 0.719 -2.156 -2.013
O -0.381 0.563 1.220
C 0.230 -0.704 -0.640
N 0.617 -0.873 -1.948
H 1.001 -2.762 -2.857
O 0.433 -2.794 -0.875
C -0.646 1.832 1.835
H -0.924 1.602 2.857
H -1.456 2.337 1.316

Structure: COC(=O)c1ncon1

20
C8H9BrO2
O -2.620 -1.504 0.499
H 0.913 -1.676 -2.202
C -0.766 1.460 1.198
H -0.006 -1.458 -0.331
H 0.260 3.326 0.894
H -2.516 -0.211 2.126
H 2.548 -1.368 -2.886
O 1.926 0.018 -1.603
H 1.847 2.384 -0.771
H -1.461 1.865 1.922
C -0.837 0.120 0.848
C 0.058 -0.408 -0.089
Br 2.705 -2.518 -0.694
C 0.203 2.282 0.621
C 1.912 -1.294 -2.014
C -1.864 -0.790 1.468
H -3.026 -0.860 -0.086
C 1.090 1.768 -0.307
H -1.376 -1.556 2.069
C 1.008 0.422 -0.662

Structure: OCc1cccc(OCBr)c1

39
C12H21BrFN3O
H 3.340 -1.323 2.216
H -3.273 1.122 1.421
H -1.320 -2.072 -1.208
H -0.862 -0.273 -4.475
H 4.515 0.482 3.426
C -1.265 0.736 -1.176
H 0.929 -1.211 1.749
N -2.448 0.568 1.613
H 2.518 -1.058 3.747
H 4.235 2.319 1.717
C -2.385 -0.563 0.712
O 2.517 1.605 0.964
C -2.092 -1.376 -3.083
C -2.353 -0.280 -0.796
H 4.383 0.718 0.976
N 0.005 0.219 -0.635
H -3.020 -0.959 -3.478
H -1.979 1.412 -3.065
H 3.004 1.371 3.619
H -3.231 -1.222 0.910
H -1.481 1.700 -0.713
C -1.097 0.894 -2.686
C 3.546 0.683 2.966
H -1.943 -2.344 -3.564
C 1.458 -0.302 2.032
C 1.756 0.480 0.767
H 0.007 -0.908 -3.086
C 2.749 -0.603 2.785
H -3.071 -2.223 -1.339
Br -4.083 0.566 -1.247
H 0.790 0.307 2.643
H -1.644 1.171 1.491
C 3.763 1.345 1.621
H -0.237 1.541 -2.866
H -1.481 -1.134 0.941
C -0.930 -0.443 -3.400
N 0.499 0.988 0.197
C -2.224 -1.579 -1.579
F 2.403 -0.353 -0.120

Structure: NC[C@]1(Br)CCCC[C@@H]1/N=N/[C@]1(F)CCCCO1

29
C14H13FO
C 1.394 2.037 -0.476
C 0.157 -1.687 -0.762
H 1.596 -2.881 -1.849
C -2.224 0.059 -0.597
C -0.238 -1.196 0.479
C 1.284 -2.495 -0.890
H -2.052 1.796 -1.930
F 3.099 -3.580 0.128
H -2.075 -0.717 1.452
H 2.243 -2.596 2.358
H -1.846 2.766 0.260
H -0.404 -1.444 -1.653
C -0.945 1.078 1.142
C -1.445 -0.293 0.670
C -1.038 2.078 -0.009
H 0.128 3.651 -0.920
O -0.546 1.339 2.249
C 0.524 -1.529 1.602
H -2.346 -0.782 -1.277
C 0.252 2.890 -0.149
C 1.650 -2.333 1.495
H 0.238 -1.139 2.569
H 0.446 3.402 0.793
C 2.291 1.272 -0.730
H -0.560 0.877 -1.727
H -3.224 0.390 -0.312
H 3.086 0.601 -0.943
C 2.009 -2.801 0.243
C -1.453 1.236 -1.214

Structure: C#CC[C@H]1CC[C@@H](c2ccc(F)cc2)C1=O

20
C8H7F2NO2
C 2.040 2.930 -0.206
C 0.777 1.055 0.300
C -2.456 -1.408 -0.829
H 0.979 -1.260 2.041
O 0.990 2.028 -0.577
C 0.755 -1.796 1.126
C -0.341 0.141 -0.113
O 1.401 0.914 1.325
H -3.313 -1.988 -1.136
F 1.883 -1.835 0.367
H -3.089 0.397 -1.818
H 2.065 3.679 -0.988
C -2.331 -0.079 -1.211
F 0.452 -3.084 1.443
H 1.824 3.383 0.758
H 2.986 2.399 -0.147
C -1.454 -1.971 -0.052
C -0.367 -1.190 0.322
N -1.296 0.686 -0.866
H -1.507 -3.001 0.262

Structure: COC(=O)c1ncccc1C(F)F

41
C14H23NO2S
H 1.268 -3.299 -0.542
C -0.179 2.152 1.996
H -3.530 1.193 2.314
C -2.233 0.183 -1.629
H 3.222 -2.143 -0.493
H -2.257 0.547 -3.459
H 0.381 2.823 2.648
C 2.213 -0.534 0.497
O -1.765 0.871 -2.694
S 0.965 -2.442 -2.760
H -1.028 -2.087 -0.782
C 1.119 -2.301 -0.951
H -1.896 2.880 3.064
H 1.597 0.995 2.344
N 2.786 -0.710 -1.900
C -2.282 0.184 0.883
H -0.281 2.687 1.049
C -0.080 -0.155 -0.498
C 2.405 -1.448 -0.699
H 0.218 0.012 -1.536
C -0.129 -1.669 -0.326
H -0.164 -1.933 0.735
H -1.292 1.600 -0.425
H 3.367 -2.326 -3.068
H -1.750 -0.532 1.510
H 1.389 1.362 -0.128
O -3.135 -0.608 -1.727
C -1.460 0.523 -0.371
H -1.438 1.244 3.469
H 3.135 0.014 0.695
H 2.537 -1.032 -3.960
C -2.653 1.418 1.705
C -1.555 1.938 2.631
C 0.654 0.867 1.808
C 1.036 0.458 0.380
C 2.574 -1.582 -3.024
H 0.161 0.024 2.299
H 2.037 -1.173 1.368
H -3.190 -0.321 0.558
H -2.957 2.215 1.019
H 2.192 0.104 -2.000

Structure: O=C(O)[C@H]1CCCCC[C@H]2C[C@@H]3NCS[C@@H]3C[C@H]21